Conformers (computed, gas phase, atoms numbered as in the SMILES, hydrogens last, machine-learned potential, ±0.4 kJ/mol)

C[C@H]1CC[C@H](NN)[C@@H]1[Si](C)(C)C

{"conformer": "1", "shape": "C4-C5-N6-N7 68°; C5-N6-N7-H23 -85°; C5-C8-Si9-C10 -175°", "relative_energy_kj_per_mol": 0.00}
{"conformer": "2", "shape": "C4-C5-N6-N7 65°; C5-N6-N7-H23 -88°; C5-C8-Si9-C10 156°", "relative_energy_kj_per_mol": 4.44}
{"conformer": "3", "shape": "C4-C5-N6-N7 73°; C5-N6-N7-H23 -158°; C5-C8-Si9-C10 33°", "relative_energy_kj_per_mol": 6.19}
{"conformer": "4", "shape": "C4-C5-N6-N7 -46°; C5-N6-N7-H23 -85°; C5-C8-Si9-C10 45°", "relative_energy_kj_per_mol": 7.63}
{"conformer": "5", "shape": "C4-C5-N6-N7 -45°; C5-N6-N7-H23 84°; C5-C8-Si9-C10 178°", "relative_energy_kj_per_mol": 14.17}

C[C@H]1CC[C@@H](NN)[C@H]1[Si](C)(C)C

{"conformer": "1", "shape": "C4-C5-N6-N7 -76°; C5-N6-N7-H23 -29°; C5-C8-Si9-C10 -173°", "relative_energy_kj_per_mol": 0.00}
{"conformer": "2", "shape": "C4-C5-N6-N7 -64°; C5-N6-N7-H23 -86°; C5-C8-Si9-C10 -48°", "relative_energy_kj_per_mol": 0.82}
{"conformer": "3", "shape": "C4-C5-N6-N7 -162°; C5-N6-N7-H23 -86°; C5-C8-Si9-C10 59°", "relative_energy_kj_per_mol": 2.94}
{"conformer": "4", "shape": "C4-C5-N6-N7 -168°; C5-N6-N7-H23 88°; C5-C8-Si9-C10 65°", "relative_energy_kj_per_mol": 7.40}
{"conformer": "5", "shape": "C4-C5-N6-N7 64°; C5-N6-N7-H23 32°; C5-C8-Si9-C10 -175°", "relative_energy_kj_per_mol": 13.49}

C[C@H]1CC[C@@H](NN)[C@@H]1[Si](C)(C)C

{"conformer": "1", "shape": "C4-C5-N6-N7 -78°; C5-N6-N7-H23 -29°; C5-C8-Si9-C10 65°", "relative_energy_kj_per_mol": 0.00}
{"conformer": "2", "shape": "C4-C5-N6-N7 -173°; C5-N6-N7-H23 28°; C5-C8-Si9-C10 -54°", "relative_energy_kj_per_mol": 2.12}
{"conformer": "3", "shape": "C4-C5-N6-N7 -64°; C5-N6-N7-H23 31°; C5-C8-Si9-C10 63°", "relative_energy_kj_per_mol": 4.05}
{"conformer": "4", "shape": "C4-C5-N6-N7 -63°; C5-N6-N7-H23 -153°; C5-C8-Si9-C10 64°", "relative_energy_kj_per_mol": 6.09}
{"conformer": "5", "shape": "C4-C5-N6-N7 58°; C5-N6-N7-H23 -30°; C5-C8-Si9-C10 75°", "relative_energy_kj_per_mol": 8.89}